Conformers (calculated, gas phase, atoms numbered as in the SMILES, hydrogens last, from a machine-learned potential, ±0.004 eV):

**Cc1cnc2n[nH]cc2c1NCc1[nH]nc2c1SCCC2**

conformer  shape                                                              ΔE (eV)
1          C9-C10-N11-C12 -19°; C10-N11-C12-C13 89°; N11-C12-C13-N14 23°      0.000
2          C9-C10-N11-C12 -28°; C10-N11-C12-C13 -156°; N11-C12-C13-N14 -112°  0.102
3          C9-C10-N11-C12 -22°; C10-N11-C12-C13 -164°; N11-C12-C13-N14 -97°   0.106
4          C9-C10-N11-C12 18°; C10-N11-C12-C13 174°; N11-C12-C13-N14 57°      0.111
5          C9-C10-N11-C12 21°; C10-N11-C12-C13 172°; N11-C12-C13-N14 79°      0.117

**Cc1ccc2ccc3cc(CCO)ccc3c2n1**

conformer  shape                                                            ΔE (eV)
1          C9-C10-C11-C12 96°; C10-C11-C12-O13 -63°; C11-C12-O13-H31 57°    0.000
2          C9-C10-C11-C12 91°; C10-C11-C12-O13 -180°; C11-C12-O13-H31 178°  0.061
3          C9-C10-C11-C12 89°; C10-C11-C12-O13 -179°; C11-C12-O13-H31 -65°  0.066
4          C9-C10-C11-C12 88°; C10-C11-C12-O13 -69°; C11-C12-O13-H31 170°   0.076
5          C9-C10-C11-C12 99°; C10-C11-C12-O13 69°; C11-C12-O13-H31 -170°   0.079

**O=C(N[C@@H]1CC[C@@H]2CC[C@@H]2O1)c1ncc2cccnc2n1**

conformer  shape                                                                                                     ΔE (eV)
1          O1-C2-N3-C4 2°; C2-N3-C4-C5 -80°; O1-C2-C12-N13 1°; N3 on C4 equatorial; C8 on C7 axial; C9 on C10 axial  0.000
2          O1-C2-N3-C4 8°; C2-N3-C4-C5 -153°; O1-C2-C12-N13 3°                                                       0.059
3          O1-C2-N3-C4 2°; C2-N3-C4-C5 -71°; O1-C2-C12-N13 0°                                                        0.122
4          O1-C2-N3-C4 4°; C2-N3-C4-C5 -75°; O1-C2-C12-N13 1°                                                        0.146
5          O1-C2-N3-C4 6°; C2-N3-C4-C5 -79°; O1-C2-C12-N13 -177°                                                     0.161

**O=C(N[C@@H]1CC[C@@H]2CC[C@H]2O1)c1ncc2cccnc2n1**

conformer  shape                                                                                                              ΔE (eV)
1          O1-C2-N3-C4 10°; C2-N3-C4-C5 -75°; O1-C2-C12-N13 4°; N3 on C4 axial; C8 on C7 equatorial; C9 on C10 equatorial     0.000
2          O1-C2-N3-C4 3°; C2-N3-C4-C5 -144°; O1-C2-C12-N13 -177°; N3 on C4 axial; C8 on C7 equatorial; C9 on C10 equatorial  0.054
3          O1-C2-N3-C4 4°; C2-N3-C4-C5 -82°; O1-C2-C12-N13 3°                                                                 0.088
4          O1-C2-N3-C4 4°; C2-N3-C4-C5 -80°; O1-C2-C12-N13 -176°                                                              0.138
5          O1-C2-N3-C4 -167°; C2-N3-C4-C5 177°; O1-C2-C12-N13 51°; N3 on C4 axial; C8 on C7 equatorial; C9 on C10 equatorial  0.141

**O=C(N[C@@H]1CC[C@H]2CC[C@@H]2O1)c1ncc2cccnc2n1**

conformer  shape                                                                                                                  ΔE (eV)
1          O1-C2-N3-C4 10°; C2-N3-C4-C5 -140°; O1-C2-C12-N13 3°; N3 on C4 equatorial; C8 on C7 equatorial; C9 on C10 equatorial   0.000
2          O1-C2-N3-C4 1°; C2-N3-C4-C5 -83°; O1-C2-C12-N13 -180°; N3 on C4 equatorial; C8 on C7 equatorial; C9 on C10 equatorial  0.070
3          O1-C2-N3-C4 -12°; C2-N3-C4-C5 61°; O1-C2-C12-N13 -4°; N3 on C4 equatorial; C8 on C7 equatorial; C9 on C10 equatorial   0.108
4          O1-C2-N3-C4 9°; C2-N3-C4-C5 -79°; O1-C2-C12-N13 -1°                                                                    0.161

**O=C(N[C@@H]1CC[C@H]2CC[C@H]2O1)c1ncc2cccnc2n1**

conformer  shape                                                                                                ΔE (eV)
1          O1-C2-N3-C4 3°; C2-N3-C4-C5 -83°; O1-C2-C12-N13 2°                                                   0.000
2          O1-C2-N3-C4 4°; C2-N3-C4-C5 -75°; O1-C2-C12-N13 1°; N3 on C4 axial; C8 on C7 axial; C9 on C10 axial  0.041
3          O1-C2-N3-C4 3°; C2-N3-C4-C5 -83°; O1-C2-C12-N13 -180°                                                0.050
4          O1-C2-N3-C4 -4°; C2-N3-C4-C5 54°; O1-C2-C12-N13 -2°                                                  0.111